# Computed enthalpies of homolysis (gas phase, 298.15 K, ±2 kJ/mol)

## CSc1cncc(Cl)c1

bond: radicals formed, enthalpy of homolysis (kJ/mol)
- C-S: methyl radical ([CH3]) + [S]c1cncc(Cl)c1, 286
- C-S: C[S] + Clc1c[c]cnc1, 362
- C-Cl: CSc1c[c]cnc1 + chlorine atom ([Cl]), 403
- C-H: [CH2]Sc1cncc(Cl)c1 + hydrogen atom ([H]), 395
- C-H: CSc1[c]ncc(Cl)c1 + hydrogen atom ([H]), 448
- C-H: CSc1cn[c]c(Cl)c1 + hydrogen atom ([H]), 457
- C-H: CSc1[c]c(Cl)cnc1 + hydrogen atom ([H]), 475

## CSc1cncc(F)c1

- C-S: methyl radical ([CH3]) + Fc1cncc([S])c1, 286
- C-S: C[S] + Fc1c[c]cnc1, 361
- C-F: CSc1c[c]cnc1 + fluorine atom ([F]), 524
- C-H: [CH2]Sc1cncc(F)c1 + hydrogen atom ([H]), 395
- C-H: CSc1[c]ncc(F)c1 + hydrogen atom ([H]), 449
- C-H: CSc1cn[c]c(F)c1 + hydrogen atom ([H]), 455
- C-H: CSc1[c]c(F)cnc1 + hydrogen atom ([H]), 479

## CSc1cncc(N(C)C)c1

- C-S: methyl radical ([CH3]) + CN(C)c1cncc([S])c1, 277
- C-S: C[S] + CN(C)c1c[c]cnc1, 357
- C-N: CSc1c[c]cnc1 + C[N]C, 394
- C-N: C[N]c1cncc(SC)c1 + methyl radical ([CH3]), 289
- C-H: [CH2]Sc1cncc(N(C)C)c1 + hydrogen atom ([H]), 390
- C-H: CSc1[c]ncc(N(C)C)c1 + hydrogen atom ([H]), 446
- C-H: CSc1cn[c]c(N(C)C)c1 + hydrogen atom ([H]), 435
- C-H: [CH2]N(C)c1cncc(SC)c1 + hydrogen atom ([H]), 375
- C-H: CSc1[c]c(N(C)C)cnc1 + hydrogen atom ([H]), 460

## CSc1cncc(NC(C)=O)c1

- C-S: methyl radical ([CH3]) + CC(=O)Nc1cncc([S])c1, 288
- C-S: C[S] + CC(=O)Nc1c[c]cnc1, 364
- C-N: CSc1c[c]cnc1 + CC([NH])=O, 463
- C-N: CSc1cncc([NH])c1 + acetyl radical (C[C]=O), 350
- C-C: CSc1cncc(N[C]=O)c1 + methyl radical ([CH3]), 371
- C-H: [CH2]Sc1cncc(NC(C)=O)c1 + hydrogen atom ([H]), 396
- C-H: CSc1[c]ncc(NC(C)=O)c1 + hydrogen atom ([H]), 453
- C-H: CSc1cn[c]c(NC(C)=O)c1 + hydrogen atom ([H]), 447
- N-H: CSc1cncc([N]C(C)=O)c1 + hydrogen atom ([H]), 405
- C-H: [CH2]C(=O)Nc1cncc(SC)c1 + hydrogen atom ([H]), 418
- C-H: CSc1[c]c(NC(C)=O)cnc1 + hydrogen atom ([H]), 468